**Electron affinities of radicals, computed (gas phase, 298.15 K, ±2 kJ/mol)**

| radical | anion | electron affinity (kJ/mol) |
| --- | --- | --- |
| C[C](Oc1cnsc1F)S(C)(=O)=O | C[C-](Oc1cnsc1F)S(C)(=O)=O | 227 |
| [CH2]S(=O)(=O)C(C)Oc1cnsc1F | [CH2-]S(=O)(=O)C(C)Oc1cnsc1F | 262 |
| CC([S])C1CCCC1 | CC([S-])C1CCCC1 | 211 |
| CC([S])Oc1ccnn1CCO | CC([S-])Oc1ccnn1CCO | 288 |
| CC(S)Oc1ccnn1CC[O] | CC(S)Oc1ccnn1CC[O-] | 208 |
| CC([S])c1ccc2nsnc2c1 | CC([S-])c1ccc2nsnc2c1 | 257 |
| CC(c1cc(C[O])c(C#N)c([N+](=O)[O-])n1)C(N)O | CC(c1cc(C[O-])c(C#N)c([N+](=O)[O-])n1)C(N)O | 315 |
| CC(c1cc(CO)c(C#N)c([N+](=O)[O-])n1)C([NH])O | CC(c1cc(CO)c(C#N)c([N+](=O)[O-])n1)C([NH-])O | 216 |
| CC(c1cc(CO)c(C#N)c([N+](=O)[O-])n1)C(N)[O] | CC(c1cc(CO)c(C#N)c([N+](=O)[O-])n1)C(N)[O-] | 299 |